Calculated heats of reaction (gas phase, 298.15 K, machine-learned potential, ±0.8 kcal/mol)

reaction	type	heat of reaction (kcal/mol)	ΔG (kcal/mol)
COc1coc(Cl)c1NC(=O)c1cc(C(C)C)cnn1 + C (methane) → COc1coc(Cl)c1NC=O + Cc1cc(C(C)C)cnn1	exchange of groups with methane	11.5	7.0
COc1coc(Cl)c1NC(=O)c1cc(C(C)C)cnn1 + O (water) → CC(C)c1cnnc(C(=O)O)c1 + COc1coc(Cl)c1N	hydrolysis of the C(=O)-N bond	4.3	1.8
COc1coc(Cl)c1NC(=O)c1cc(C(C)C)cnn1 + ClCl (chlorine) → COc1coc(Cl)c1NC(=O)c1nncc(C(C)C)c1Cl + Cl (hydrogen chloride)	chlorination of the aromatic ring	-22.5	-21.4
COc1coc(Cl)c1NC(=O)c1cc(C(C)C)cnn1 + ClCl (chlorine) → COc1coc(Cl)c1NC(=O)c1cc(C(C)(C)Cl)cnn1 + Cl (hydrogen chloride)	chlorination of a saturated carbon	-30.1	-28.6
Nc1cccc(C=O)n1 + ClCl (chlorine) → Nc1nc(C=O)ccc1Cl + Cl (hydrogen chloride)	chlorination of the aromatic ring	-29.5	-29.0
Nc1cccc(C=O)n1 + C#N (hydrogen cyanide) → N#CC(O)c1cccc(N)n1	addition of hydrogen cyanide to the carbonyl group	-12.4	-1.2
Nc1cccc(C=O)n1 + O[N+](=O)[O-] (nitric acid) → Nc1nc(C=O)ccc1[N+](=O)[O-] + O (water)	nitration of the aromatic ring with nitric acid	-29.8	-28.6
Nc1cccc(C=O)n1 + CO (methanol) → COC(O)c1cccc(N)n1	addition of methanol to the carbonyl group	-10.6	2.2
CC(=O)COc1cccc(NC(C)=O)c1 + O[N+](=O)[O-] (nitric acid) → CC(=O)COc1cc(NC(C)=O)ccc1[N+](=O)[O-] + O (water)	nitration of the aromatic ring with nitric acid	-25.3	-23.7
CC(=O)COc1cccc(NC(C)=O)c1 + ClCl (chlorine) → CC(=O)COc1cc(Cl)cc(NC(C)=O)c1 + Cl (hydrogen chloride)	chlorination of the aromatic ring	-29.0	-28.4
CC(=O)COc1cccc(NC(C)=O)c1 + ClCl (chlorine) → CC(=O)Nc1cccc(OC(Cl)C(C)=O)c1 + Cl (hydrogen chloride)	chlorination of a saturated carbon	-29.7	-29.5
CC(=O)COc1cccc(NC(C)=O)c1 + CO (methanol) → COC(C)(O)COc1cccc(NC(C)=O)c1	addition of methanol to the carbonyl group	-9.9	3.2
C=Cc1cc2ccc(CC)cc2o1 + Br (hydrogen bromide) → CCc1ccc2cc(C(C)Br)oc2c1	addition of hydrogen bromide to the C=C bond	-14.5	-3.7
C=Cc1cc2ccc(CC)cc2o1 + [H][H] (hydrogen) → CCc1ccc2cc(CC)oc2c1	hydrogenation of the C=C bond	-27.5	-19.2
C=Cc1cc2ccc(CC)cc2o1 + C=CC=C (1,3-butadiene) → CCc1ccc2cc(C3CC=CCC3)oc2c1	Diels-Alder reaction with 1,3-butadiene	-36.8	-22.1
C=Cc1cc2ccc(CC)cc2o1 + BrBr (bromine) → CCc1ccc2cc(C(Br)CBr)oc2c1	addition of bromine to the C=C bond	-24.5	-13.0
C=CN(C)CC(F)(F)F + O (water) → CN(CCO)CC(F)(F)F	addition of water to the C=C bond	-4.2	7.1
C=CN(C)CC(F)(F)F + Br (hydrogen bromide) → CN(CCBr)CC(F)(F)F	addition of hydrogen bromide to the C=C bond	-9.7	0.7
C=CN(C)CC(F)(F)F + C (methane) → C=CN(C)C + CC(F)(F)F	exchange of groups with methane	0.7	-0.8
C=CN(C)CC(F)(F)F + C=CC=C (1,3-butadiene) → CN(CC(F)(F)F)C1CC=CCC1	Diels-Alder reaction with 1,3-butadiene	-32.8	-17.7
O=CC1CCC(O)CC1CO → O=CC1CCC(=O)CC1CO + [H][H] (hydrogen)	loss of hydrogen from the alcohol	15.5	6.4
O=CC1CCC(O)CC1CO + NO (hydroxylamine) → OCC1CC(O)CCC1C=NO + O (water)	oxime formation	-12.7	-11.2
O=CC1CCC(O)CC1CO + C (methane) → C=O (formaldehyde) + CC1CCC(O)CC1CO	exchange of groups with methane	11.6	11.3
O=CC1CCC(O)CC1CO + ClCl (chlorine) → O=CC1CCC(O)(Cl)CC1CO + Cl (hydrogen chloride)	chlorination of a saturated carbon	-36.1	-35.2
COC(=O)c1cccc(C(F)(F)F)c1 + C (methane) → COC=O (methyl formate) + Cc1cccc(C(F)(F)F)c1	exchange of groups with methane	9.1	6.1
COC(=O)c1cccc(C(F)(F)F)c1 + ClCl (chlorine) → O=C(OCCl)c1cccc(C(F)(F)F)c1 + Cl (hydrogen chloride)	chlorination of a saturated carbon	-26.3	-25.8
COC(=O)c1cccc(C(F)(F)F)c1 + O[N+](=O)[O-] (nitric acid) → COC(=O)c1cccc(C(F)(F)F)c1[N+](=O)[O-] + O (water)	nitration of the aromatic ring with nitric acid	-17.6	-15.9
COC(=O)c1cccc(C(F)(F)F)c1 + O (water) → CO (methanol) + O=C(O)c1cccc(C(F)(F)F)c1	hydrolysis of the C(=O)-O bond	5.2	4.0
CC(=O)NCNC(=O)c1cccc(N)c1 + C (methane) → CC(=O)NCNC=O + Cc1cccc(N)c1	exchange of groups with methane	9.3	5.7
CC(=O)NCNC(=O)c1cccc(N)c1 + ClCl (chlorine) → CC(=O)NCNC(=O)c1cc(N)ccc1Cl + Cl (hydrogen chloride)	chlorination of the aromatic ring	-26.2	-25.5
CC(=O)NCNC(=O)c1cccc(N)c1 + O[N+](=O)[O-] (nitric acid) → CC(=O)NCNC(=O)c1cccc(N)c1[N+](=O)[O-] + O (water)	nitration of the aromatic ring with nitric acid	-26.4	-24.4